**Conformers, computed (gas phase, atoms numbered as in the SMILES, hydrogens last, machine-learned potential, ±0.004 eV)**

C[Si](C)(C)OB(O)c1cnoc1

conformer	shape	ΔE (eV)
1	C1-Si2-O5-B6 -63°; Si2-O5-B6-O7 -1°; O5-B6-O7-H22 180°; O5-B6-C8-C9 178°	0.000
2	C1-Si2-O5-B6 115°; Si2-O5-B6-O7 5°; O5-B6-O7-H22 0°; O5-B6-C8-C9 0°	0.019
3	C1-Si2-O5-B6 -6°; Si2-O5-B6-O7 -1°; O5-B6-O7-H22 -179°; O5-B6-C8-C9 4°	0.049

C[Si](C)(C)OB(O)c1nc(OC(=O)c2ccnnc2)[nH]c1NN

conformer	shape	ΔE (eV)
1	C1-Si2-O5-B6 179°; Si2-O5-B6-O7 -1°; O5-B6-O7-H33 180°; O5-B6-C8-N9 -180°; N9-C10-O11-C12 -177°; hydrogen bond N20-H···O13 2.04 Å	0.000
2	C1-Si2-O5-B6 -109°; Si2-O5-B6-O7 -3°; O5-B6-O7-H33 -180°; O5-B6-C8-N9 179°; N9-C10-O11-C12 -177°; hydrogen bond N20-H···O13 2.05 Å	0.037
3	C1-Si2-O5-B6 -177°; Si2-O5-B6-O7 177°; O5-B6-O7-H33 -1°; O5-B6-C8-N9 -3°; N9-C10-O11-C12 -179°; hydrogen bond N20-H···O13 2.05 Å; hydrogen bond N22-H···O7 2.18 Å	0.048
4	C1-Si2-O5-B6 171°; Si2-O5-B6-O7 -168°; O5-B6-O7-H33 0°; O5-B6-C8-N9 3°; N9-C10-O11-C12 -31°; hydrogen bond N22-H···O7 2.15 Å	0.154
5	C1-Si2-O5-B6 -61°; Si2-O5-B6-O7 0°; O5-B6-O7-H33 180°; O5-B6-C8-N9 -179°; N9-C10-O11-C12 31°	0.284

C[Si](C)(C)OB(O)c1nnccc1F

conformer	shape	ΔE (eV)
1	C1-Si2-O5-B6 -62°; Si2-O5-B6-O7 1°; O5-B6-O7-H24 -180°; O5-B6-C8-N9 180°; hydrogen bond O7-H···N9 2.15 Å	0.000
2	C1-Si2-O5-B6 9°; Si2-O5-B6-O7 -3°; O5-B6-O7-H24 -180°; O5-B6-C8-N9 179°; hydrogen bond O7-H···N9 2.14 Å	0.034
3	C1-Si2-O5-B6 60°; Si2-O5-B6-O7 -178°; O5-B6-O7-H24 180°; O5-B6-C8-N9 1°	0.152

C[Si](C)(C)OB(O)n1ncnn1

conformer	shape	ΔE (eV)
1	C1-Si2-O5-B6 -56°; Si2-O5-B6-O7 176°; O5-B6-O7-H22 -180°; O5-B6-N8-N9 179°; hydrogen bond O7-H···N9 2.29 Å	0.000
2	C1-Si2-O5-B6 63°; Si2-O5-B6-O7 178°; O5-B6-O7-H22 180°; O5-B6-N8-N9 0°; hydrogen bond O7-H···N12 2.28 Å	0.010

C[Si](C)(C)OB(OB(O)O)c1cc(Cl)nc(C#N)c1

conformer	shape	ΔE (eV)
1	C1-Si2-O5-B6 51°; Si2-O5-B6-O7 6°; O5-B6-O7-B8 -131°; B6-O7-B8-O9 15°; O7-B8-O9-H29 179°	0.000
2	C1-Si2-O5-B6 65°; Si2-O5-B6-O7 -1°; O5-B6-O7-B8 138°; B6-O7-B8-O9 -19°; O7-B8-O9-H29 -179°	0.130
3	C1-Si2-O5-B6 176°; Si2-O5-B6-O7 4°; O5-B6-O7-B8 -138°; B6-O7-B8-O9 -158°; O7-B8-O9-H29 -177°	0.136
4	C1-Si2-O5-B6 -138°; Si2-O5-B6-O7 -10°; O5-B6-O7-B8 -38°; B6-O7-B8-O9 -22°; O7-B8-O9-H29 -176°	0.139

C[Si](C)(C)OB(OC(=O)O)[C@]1(S(C)(=O)=O)CCC[C@H]2S[C@H]21

conformer	shape	ΔE (eV)
1	C1-Si2-O5-B6 -81°; Si2-O5-B6-O7 21°; O5-B6-O7-C8 28°; B6-O7-C8-O9 -108°; O7-C8-O10-H31 -3°; hydrogen bond O10-H···O14 1.83 Å	0.000
2	C1-Si2-O5-B6 -133°; Si2-O5-B6-O7 57°; O5-B6-O7-C8 10°; B6-O7-C8-O9 25°; O7-C8-O10-H31 -178°	0.007
3	C1-Si2-O5-B6 -119°; Si2-O5-B6-O7 -46°; O5-B6-O7-C8 -14°; B6-O7-C8-O9 -24°; O7-C8-O10-H31 178°	0.038
4	C1-Si2-O5-B6 38°; Si2-O5-B6-O7 -121°; O5-B6-O7-C8 22°; B6-O7-C8-O9 38°; O7-C8-O10-H31 -177°	0.139
5	C1-Si2-O5-B6 -162°; Si2-O5-B6-O7 -164°; O5-B6-O7-C8 -14°; B6-O7-C8-O9 -40°; O7-C8-O10-H31 177°	0.203